Enthalpies of homolysis, computed (gas phase, 298.15 K, some bonds left out, ±2 kJ/mol)

CS(=O)C(=O)CCC=O

{"bond": "C-H", "radicals_formed": "[CH2]S(=O)C(=O)CCC=O + [H]", "enthalpy_of_homolysis_kj_per_mol": 424}
{"bond": "C-H", "radicals_formed": "CS(=O)C(=O)[CH]CC=O + [H]", "enthalpy_of_homolysis_kj_per_mol": 393}
{"bond": "C-H", "radicals_formed": "CS(=O)C(=O)C[CH]C=O + [H]", "enthalpy_of_homolysis_kj_per_mol": 389}
{"bond": "C-H", "radicals_formed": "CS(=O)C(=O)CC[C]=O + [H]", "enthalpy_of_homolysis_kj_per_mol": 380}
{"bond": "C-C", "radicals_formed": "[CH2]CC(=O)S(C)=O + [CH]=O", "enthalpy_of_homolysis_kj_per_mol": 358}
{"bond": "C-C", "radicals_formed": "[CH2]C(=O)S(C)=O + [CH2]C=O", "enthalpy_of_homolysis_kj_per_mol": 329}
{"bond": "C-S", "radicals_formed": "[CH3] + O=CCCC(=O)[S]=O", "enthalpy_of_homolysis_kj_per_mol": 225}
{"bond": "C-S", "radicals_formed": "C[S]=O + O=[C]CCC=O", "enthalpy_of_homolysis_kj_per_mol": 197}

CSC(=O)CCC=O

{"bond": "C-H", "radicals_formed": "[CH2]SC(=O)CCC=O + [H]", "enthalpy_of_homolysis_kj_per_mol": 401}
{"bond": "C-H", "radicals_formed": "CSC(=O)[CH]CC=O + [H]", "enthalpy_of_homolysis_kj_per_mol": 392}
{"bond": "C-H", "radicals_formed": "CSC(=O)C[CH]C=O + [H]", "enthalpy_of_homolysis_kj_per_mol": 385}
{"bond": "C-H", "radicals_formed": "CSC(=O)CC[C]=O + [H]", "enthalpy_of_homolysis_kj_per_mol": 377}
{"bond": "C-C", "radicals_formed": "[CH2]CC(=O)SC + [CH]=O", "enthalpy_of_homolysis_kj_per_mol": 354}
{"bond": "C-C", "radicals_formed": "CS[C]=O + [CH2]CC=O", "enthalpy_of_homolysis_kj_per_mol": 349}
{"bond": "C-C", "radicals_formed": "[CH2]C(=O)SC + [CH2]C=O", "enthalpy_of_homolysis_kj_per_mol": 330}
{"bond": "C-S", "radicals_formed": "[CH3] + O=CCCC(=O)[S]", "enthalpy_of_homolysis_kj_per_mol": 326}
{"bond": "C-S", "radicals_formed": "C[S] + O=[C]CCC=O", "enthalpy_of_homolysis_kj_per_mol": 317}